## Reaction enthalpies from bond strengths, computed (gas phase, 298.15 K, bond dissociation enthalpies in kJ/mol, ±3 kJ/mol)

CC(=O)OCC=Cc1cccc(C(C)(C)C)c1 + ClCl -> CC(=O)OCC=Cc1cccc(Cl)c1 + CC(C)(C)Cl: ΔH -108 kJ/mol
  broken: C-C in CC(=O)OCC=Cc1cccc(C(C)(C)C)c1 412, Cl-Cl in ClCl 242
  formed: C-Cl in CC(=O)OCC=Cc1cccc(Cl)c1 405, C-Cl in CC(C)(C)Cl 357